Proton affinities, calculated (isolated molecules, 298.15 K, from a machine-learned potential, ±0.02 eV)

O=CN(COc1ccccc1)COC(F)(F)F

ion formed,atom,proton affinity (eV)
[OH+]=CN(COc1ccccc1)COC(F)(F)F,O,8.750

O=CN(CS)CB(O)O

ion formed,atom,proton affinity (eV)
OB(O)CN(C=[OH+])CS,O,9.162
O=CN(CS)CB(O)[OH2+],O,7.919

O=CN(CS)CBr

ion formed,atom,proton affinity (eV)
[OH+]=CN(CS)CBr,O,8.690
O=CN(C[SH2+])CBr,S,8.253

O=CN(CS)CC(F)(F)F

ion formed,atom,proton affinity (eV)
[OH+]=CN(CS)CC(F)(F)F,O,8.654
O=CN(C[SH2+])CC(F)(F)F,S,8.191